Reaction thermochemistry (calculated, gas phase, 298.15 K, ±3 kJ/mol)

reaction: type | heat of reaction (kJ/mol) | Gibbs energy of reaction (kJ/mol) | log10 K
- CS(=O)(=O)c1c[nH]c(C#N)n1 + O[N+](=O)[O-] → CS(=O)(=O)c1nc(C#N)[nH]c1[N+](=O)[O-] + O: nitration of the aromatic ring with nitric acid | -74 | -67 | 11.8
- CS(=O)(=O)c1c[nH]c(C(F)(F)F)n1 + C → Cc1nc(S(C)(=O)=O)c[nH]1 + FC(F)F: exchange of groups with methane | -9 | -19 | 3.3
- CS(=O)(=O)c1c[nH]c(C2CC2)n1 + ClCl → CS(=O)(=O)c1nc(C2CC2)[nH]c1Cl + Cl: chlorination of the aromatic ring | -97 | -94 | 16.5
- CS(=O)(=O)c1c[nH]c(C=O)n1 + ClCl → CS(=O)(=O)c1nc(C=O)[nH]c1Cl + Cl: chlorination of the aromatic ring | -95 | -93 | 16.2
- CS(=O)(=O)c1c[nH]c(Cc2ccccc2)n1 + ClCl → CS(=O)(=O)c1c[nH]c(C(Cl)c2ccccc2)n1 + Cl: chlorination of a saturated carbon | -110 | -107 | 18.7
- CS(=O)(=O)c1c[nH]c(F)n1 + O[N+](=O)[O-] → CS(=O)(=O)c1nc(F)[nH]c1[N+](=O)[O-] + O: nitration of the aromatic ring with nitric acid | -80 | -73 | 12.8